# Calculated enthalpies of homolysis (gas phase, 298.15 K, ±2 kJ/mol)

## C#Cc1ccnc(S)n1

bond  radicals formed                         enthalpy of homolysis (kJ/mol)
C-C   [C]#C + Sc1n[c]ccn1                     553
C-S   C#Cc1ccn[c]n1 + sulfanyl radical, [SH]  365
C-H   [C]#Cc1ccnc(S)n1 + hydrogen atom, [H]   561
C-H   C#Cc1[c]cnc(S)n1 + hydrogen atom, [H]   485
C-H   C#Cc1c[c]nc(S)n1 + hydrogen atom, [H]   449
S-H   C#Cc1ccnc([S])n1 + hydrogen atom, [H]   375

## C#Cc1ccnc([N+](=O)[O-])n1

bond  radicals formed                                   enthalpy of homolysis (kJ/mol)
C-C   [C]#C + O=[N+]([O-])c1n[c]ccn1                    556
C-H   [C]#Cc1ccnc([N+](=O)[O-])n1 + hydrogen atom, [H]  562
C-H   C#Cc1[c]cnc([N+](=O)[O-])n1 + hydrogen atom, [H]  487
C-H   C#Cc1c[c]nc([N+](=O)[O-])n1 + hydrogen atom, [H]  454
C-N   C#Cc1ccn[c]n1 + O=[N+][O-]                        263

## C#Cc1nccc(C#N)n1

bond  radicals formed                          enthalpy of homolysis (kJ/mol)
C-C   [C]#C + N#Cc1ccn[c]n1                    558
C-C   C#Cc1n[c]ccn1 + [C]#N                    514
C-H   [C]#Cc1nccc(C#N)n1 + hydrogen atom, [H]  562
C-H   C#Cc1n[c]cc(C#N)n1 + hydrogen atom, [H]  451
C-H   C#Cc1nc[c]c(C#N)n1 + hydrogen atom, [H]  486

## C#Cc1nccc(C(C)C)n1

bond  radicals formed                              enthalpy of homolysis (kJ/mol)
C-C   [C]#C + CC(C)c1ccn[c]n1                      555
C-C   C#Cc1n[c]ccn1 + isopropyl radical, C[CH]C    413
C-C   C#Cc1nccc([CH]C)n1 + methyl radical, [CH3]   325
C-H   [C]#Cc1nccc(C(C)C)n1 + hydrogen atom, [H]    560
C-H   C#Cc1n[c]cc(C(C)C)n1 + hydrogen atom, [H]    446
C-H   C#Cc1nc[c]c(C(C)C)n1 + hydrogen atom, [H]    479
C-H   C#Cc1nccc([C](C)C)n1 + hydrogen atom, [H]    362
C-H   C#Cc1nccc(C([CH2])C)n1 + hydrogen atom, [H]  428

## C#Cc1nccc(C(N)=O)n1

bond  radicals formed                              enthalpy of homolysis (kJ/mol)
C-C   [C]#C + NC(=O)c1ccn[c]n1                     558
C-C   C#Cc1n[c]ccn1 + N[C]=O                       413
C-N   C#Cc1nccc([C]=O)n1 + amino radical, [NH2]    446
C-H   [C]#Cc1nccc(C(N)=O)n1 + hydrogen atom, [H]   561
C-H   C#Cc1n[c]cc(C(N)=O)n1 + hydrogen atom, [H]   450
C-H   C#Cc1nc[c]c(C(N)=O)n1 + hydrogen atom, [H]   491
N-H   C#Cc1nccc(C([NH])=O)n1 + hydrogen atom, [H]  491